## Reaction enthalpies from bond strengths, calculated (gas phase, 298.15 K, bond dissociation enthalpies in kJ/mol, from a machine-learned potential, ±2 kJ/mol)

CCOC(=O)COC + hydrogen peroxide (OO) -> water (O) + COCC(=O)OCCO: ΔH -256.5 kJ/mol
  broken: H-C in CCOC(=O)COC 430.4, O-O in hydrogen peroxide (OO) 209.5
  formed: H-O in water (O) 496.4, C-O in COCC(=O)OCCO 400.0